# Proton affinities, calculated (gas phase, 298.15 K, ±0.5 kcal/mol)

## CC(=O)Oc1ccc(OS(=O)(=O)O)o1

ion formed                       atom  proton affinity (kcal/mol)
CC(=[OH+])Oc1ccc(OS(=O)(=O)O)o1  O     195.2
CC(=O)Oc1ccc(OS(=O)(O)=[OH+])o1  O     187.2

## CC(=O)Oc1ccc(S)o1

ion formed              atom  proton affinity (kcal/mol)
CC(=[OH+])Oc1ccc(S)o1   O     194.2
CC(=O)Oc1ccc([SH2+])o1  S     185.7

## CC(=O)Oc1ccc([N+](=O)[O-])o1

ion formed                        atom  proton affinity (kcal/mol)
CC(=[OH+])Oc1ccc([N+](=O)[O-])o1  O     184.3